**Vibrations (computed, isolated molecules, harmonic)**

**NCc1coc(C(N)=O)n1, C5H7N3O2**

Harmonic vibrations (cm^-1): 51, 74, 120, 155, 208, 241, 254, 342, 387, 437, 512, 572, 634, 656, 688, 742, 796, 802, 890, 911, 978, 1013, 1099, 1111, 1145, 1158, 1224, 1285, 1334, 1377, 1398, 1437, 1491, 1577, 1615, 1630, 1670, 1786, 3061, 3108, 3297, 3500, 3584, 3604, 3749
Zero-point energy: 345 kJ/mol
Entropy at 298.15 K (vibrations below 60 cm^-1 counted as 60): 406.0 J/(mol K)
Rotational constants (GHz): 3.085, 0.804, 0.662

**NNc1cc(C(F)F)nnc1/N=N/c1ccccc1S(N)(=O)=O, C11H11F2N7O2S**

Harmonic vibrations (cm^-1): 13, 29, 36, 58, 73, 103, 111, 123, 136, 153, 163, 177, 182, 202, 207, 264, 284, 288, 297, 327, 332, 355, 403, 413, 448, 465, 503, 513, 517, 541, 554, 564, 573, 600, 616, 635, 687, 701, 727, 748, 751, 782, 790, 809, 843, 903, 908, 921, 932, 978, 991, 1016, 1036, 1053, 1082, 1096, 1099, 1114, 1127, 1145, 1164, 1177, 1195, 1215, 1228, 1267, 1271, 1304, 1334, 1338, 1356, 1384, 1394, 1413, 1464, 1478, 1504, 1516, 1531, 1575, 1577, 1630, 1632, 1634, 1701, 3138, 3194, 3208, 3220, 3223, 3238, 3479, 3502, 3530, 3575, 3658
Zero-point energy: 632 kJ/mol
Entropy at 298.15 K (vibrations below 60 cm^-1 counted as 60): 625.6 J/(mol K)
Rotational constants (GHz): 0.527, 0.121, 0.104

**Cc1ccc([C@@H](Cl)Cc2ccc(C#N)cc2)cc1, C16H14ClN**

Harmonic vibrations (cm^-1): 20, 31, 36, 44, 56, 81, 124, 147, 168, 193, 198, 278, 322, 349, 365, 399, 408, 413, 448, 490, 521, 545, 549, 567, 646, 656, 707, 713, 733, 745, 799, 829, 836, 841, 854, 855, 876, 960, 968, 978, 987, 990, 1010, 1038, 1041, 1049, 1066, 1126, 1133, 1176, 1199, 1203, 1219, 1227, 1232, 1240, 1253, 1313, 1322, 1336, 1340, 1350, 1376, 1419, 1444, 1445, 1491, 1495, 1503, 1547, 1555, 1612, 1625, 1660, 1665, 2280, 3040, 3058, 3092, 3106, 3116, 3129, 3168, 3169, 3176, 3185, 3186, 3187, 3208, 3209
Zero-point energy: 668 kJ/mol
Entropy at 298.15 K (vibrations below 60 cm^-1 counted as 60): 549.9 J/(mol K)
Rotational constants (GHz): 0.482, 0.266, 0.188

**CCO[C@@H]1C[C@@H](COc2ccccc2)[C@@H](CN)[C@@H](C(C)=O)N[C@H]1Br, C18H27BrN2O3**

Harmonic vibrations (cm^-1): 15, 25, 28, 37, 43, 59, 78, 83, 100, 107, 124, 137, 162, 168, 174, 186, 225, 230, 240, 244, 264, 272, 287, 309, 318, 343, 384, 393, 420, 422, 446, 462, 476, 499, 516, 537, 582, 615, 622, 632, 690, 703, 735, 742, 765, 777, 801, 805, 827, 832, 856, 882, 898, 905, 908, 932, 958, 961, 978, 993, 996, 999, 1013, 1029, 1045, 1047, 1071, 1076, 1087, 1102, 1106, 1114, 1129, 1140, 1170, 1175, 1179, 1183, 1194, 1201, 1214, 1218, 1234, 1257, 1263, 1280, 1301, 1304, 1322, 1330, 1331, 1342, 1357, 1359, 1367, 1387, 1390, 1397, 1406, 1411, 1416, 1421, 1422, 1426, 1445, 1476, 1487, 1491, 1497, 1497, 1503, 1512, 1517, 1521, 1530, 1540, 1636, 1646, 1652, 1763, 2956, 2997, 3009, 3023, 3024, 3031, 3043, 3047, 3050, 3056, 3066, 3070, 3071, 3092, 3114, 3121, 3121, 3133, 3162, 3182, 3189, 3202, 3211, 3222, 3492, 3513, 3582
Zero-point energy: 1148 kJ/mol
Entropy at 298.15 K (vibrations below 60 cm^-1 counted as 60): 702.8 J/(mol K)
Rotational constants (GHz): 0.276, 0.102, 0.096

**CCO[C@@H]1C[C@@H](COc2ccccc2)[C@H](CN)[C@H](C(C)=O)N[C@H]1Br, C18H27BrN2O3**

Harmonic vibrations (cm^-1): 11, 22, 36, 41, 59, 69, 82, 86, 90, 106, 112, 126, 133, 167, 174, 186, 192, 200, 242, 244, 258, 266, 282, 314, 341, 357, 383, 407, 420, 424, 428, 460, 477, 516, 523, 544, 571, 611, 622, 644, 656, 703, 732, 743, 765, 795, 810, 827, 830, 837, 861, 872, 898, 901, 920, 946, 950, 964, 977, 986, 994, 997, 1009, 1017, 1040, 1047, 1052, 1070, 1096, 1110, 1124, 1132, 1139, 1155, 1166, 1170, 1173, 1180, 1185, 1190, 1194, 1226, 1231, 1266, 1278, 1280, 1289, 1307, 1313, 1318, 1331, 1349, 1353, 1359, 1361, 1381, 1392, 1401, 1406, 1410, 1413, 1422, 1429, 1439, 1444, 1475, 1487, 1491, 1492, 1502, 1510, 1515, 1516, 1526, 1533, 1536, 1637, 1653, 1657, 1768, 2971, 2985, 2989, 3000, 3018, 3026, 3036, 3045, 3048, 3049, 3051, 3051, 3073, 3101, 3122, 3130, 3135, 3159, 3163, 3184, 3190, 3203, 3211, 3221, 3500, 3509, 3595
Zero-point energy: 1148 kJ/mol
Entropy at 298.15 K (vibrations below 60 cm^-1 counted as 60): 706.3 J/(mol K)
Rotational constants (GHz): 0.232, 0.117, 0.109

**NNc1cccc(Sc2ccccc2)c1C(=O)O, C13H12N2O2S**

Harmonic vibrations (cm^-1): 29, 32, 47, 68, 88, 95, 178, 197, 227, 237, 244, 269, 271, 314, 371, 398, 408, 422, 466, 471, 498, 559, 585, 595, 614, 623, 653, 702, 706, 712, 736, 754, 794, 799, 820, 853, 898, 901, 922, 946, 986, 998, 1002, 1015, 1045, 1078, 1098, 1115, 1119, 1150, 1172, 1179, 1199, 1211, 1224, 1301, 1313, 1328, 1343, 1350, 1388, 1442, 1474, 1480, 1514, 1542, 1620, 1622, 1632, 1633, 1698, 1741, 3179, 3184, 3188, 3192, 3199, 3208, 3209, 3238, 3483, 3555, 3580, 3764
Zero-point energy: 607 kJ/mol
Entropy at 298.15 K (vibrations below 60 cm^-1 counted as 60): 534.6 J/(mol K)
Rotational constants (GHz): 0.680, 0.283, 0.242